**Proton affinities (computed, isolated molecules, 298.15 K, ±2 kJ/mol)**

CC(C)(C)COC(=O)C(N)C(N)=O:

ion formed: atom; proton affinity (kJ/mol)
CC(C)(C)COC(=O)C([NH3+])C(N)=O: N; 938
CC(C)(C)COC(=O)C(N)C(N)=[OH+]: O; 919

CC(=O)Oc1cscc1C(C)=O:

CC(=O)Oc1cscc1C(C)=[OH+]: O; 887
CC(=O)c1cscc1OC(C)=[OH+]: O; 853